Calculated enthalpies of isomers (isolated molecules, 298.15 K):

**C14H17NO3 (±1.2 kJ/mol)**

| isomer | enthalpy above the lowest of these (kJ/mol) |
| --- | --- |
| CC(C)(C)/C=C/C(=O)Cc1ccc([N+](=O)[O-])cc1 | 0.0 |
| CC(C)(C)/C=C\C(=O)Cc1ccc([N+](=O)[O-])cc1 | 23.6 |

**C13H13N (±1 kJ/mol)**

| isomer | enthalpy above the lowest of these (kJ/mol) |
| --- | --- |
| N#CCc1cccc(/C=C\C2CC2)c1 | 0.0 |
| N#CCc1cccc(/C=C/C2CC2)c1 | 0.5 |

**C19H22N2OS (±1.4 kJ/mol)**

| isomer | enthalpy above the lowest of these (kJ/mol) |
| --- | --- |
| C#CNc1ccc(C#CC=C)cc1O[C@@H]1CSCCC[C@@H](N)C1 | 0.0 |
| C#CNc1ccc(C#CC=C)cc1O[C@@H]1CSCCC[C@H](N)C1 | 10.9 |

**C14H21N (±1 kJ/mol)**

| isomer | enthalpy above the lowest of these (kJ/mol) |
| --- | --- |
| C/N=C(/Cc1ccccc1)CC(C)(C)C | 0.0 |
| C/N=C(\Cc1ccccc1)CC(C)(C)C | 2.6 |

**C10H14N2 (±2 kJ/mol)**

| isomer | enthalpy above the lowest of these (kJ/mol) |
| --- | --- |
| NC/N=C/CCc1ccccc1 | 0.0 |
| c1ccc(N2CCNCC2)cc1 | 0.1 |
| NC/C=N/CCc1ccccc1 | 5.1 |
| C/N=C(\CCN)c1ccccc1 | 6.8 |
| C/N=C(/CN)Cc1ccccc1 | 8.3 |

**C12H21N5O4S (±1.3 kJ/mol)**

| isomer | enthalpy above the lowest of these (kJ/mol) |
| --- | --- |
| CNCO[C@@]1(NS(=O)(=O)c2ccncn2)CCO[C@H](NC)C1 | 0.0 |
| CNCO[C@@]1(NS(=O)(=O)c2ccncn2)CCO[C@@H](NC)C1 | 12.5 |

**C7H12BrNS (±0.8 kJ/mol)**

| isomer | enthalpy above the lowest of these (kJ/mol) |
| --- | --- |
| Br[C@@]12CCN[C@H]1CCCS2 | 0.0 |
| Br[C@@]12CCN[C@@H]1CCCS2 | 9.5 |

**C7H5N (±1.5 kJ/mol)**

| isomer | enthalpy above the lowest of these (kJ/mol) |
| --- | --- |
| C#Cc1ccccn1 | 0.0 |
| C#CC(=C)/C=C/C#N | 98.0 |
| CC#CC=C=CC#N | 160.1 |
| C#CC[C@@H](C#C)C#N | 200.4 |